**Bond dissociation enthalpies (computed, gas phase, 298.15 K, ±0.5 kcal/mol)**

C=Cc1ccnc(C(C)=O)n1

bond: radicals formed; bond dissociation enthalpy (kcal/mol)
C-C: C=Cc1ccnc([C]=O)n1 + methyl radical ([CH3]); 86.4
C-C: C=Cc1ccn[c]n1 + acetyl radical (C[C]=O); 91.0
C-H: [CH2]C(=O)c1nccc(C=C)n1 + hydrogen atom ([H]); 95.4
C-H: C=Cc1c[c]nc(C(C)=O)n1 + hydrogen atom ([H]); 107.0
C-H: C=[C]c1ccnc(C(C)=O)n1 + hydrogen atom ([H]); 111.4
C-H: [CH]=Cc1ccnc(C(C)=O)n1 + hydrogen atom ([H]); 111.8
C-C: vinyl radical ([CH]=C) + CC(=O)c1n[c]ccn1; 112.7
C-H: C=Cc1[c]cnc(C(C)=O)n1 + hydrogen atom ([H]); 114.3

CSc1ccc(C(C)C)o1

C-S: methyl radical ([CH3]) + CC(C)c1ccc([S])o1; 58.6
C-C: C[CH]c1ccc(SC)o1 + methyl radical ([CH3]); 73.8
C-H: CSc1ccc([C](C)C)o1 + hydrogen atom ([H]); 82.3
C-S: C[S] + CC(C)c1cc[c]o1; 93.8
C-H: [CH2]Sc1ccc(C(C)C)o1 + hydrogen atom ([H]); 95.8
C-H: [CH2]C(C)c1ccc(SC)o1 + hydrogen atom ([H]); 102.9
C-C: CSc1cc[c]o1 + isopropyl radical (C[CH]C); 110.3
C-H: CSc1c[c]c(C(C)C)o1 + hydrogen atom ([H]); 119.4
C-H: CSc1[c]cc(C(C)C)o1 + hydrogen atom ([H]); 119.9

Cc1ccc(C2CN2)cc1

C-H: [CH2]c1ccc(C2CN2)cc1 + hydrogen atom ([H]); 89.1
N-H: Cc1ccc(C2C[N]2)cc1 + hydrogen atom ([H]); 94.7
C-H: Cc1ccc([C]2CN2)cc1 + hydrogen atom ([H]); 96.8
C-C: methyl radical ([CH3]) + [c]1ccc(C2CN2)cc1; 103.2
C-H: Cc1ccc(C2[CH]N2)cc1 + hydrogen atom ([H]); 105.3
C-C: Cc1cc[c]cc1 + [CH]1CN1; 110.4
C-H: Cc1[c]cc(C2CN2)cc1 + hydrogen atom ([H]); 112.2
C-H: Cc1c[c]c(C2CN2)cc1 + hydrogen atom ([H]); 112.3

Clc1ccc(-c2ccon2)cc1

C-Cl: chlorine atom ([Cl]) + [c]1ccc(-c2ccon2)cc1; 97.1
C-H: Clc1c[c]c(-c2ccon2)cc1 + hydrogen atom ([H]); 112.7
C-H: Clc1[c]cc(-c2ccon2)cc1 + hydrogen atom ([H]); 114.6
C-H: Clc1ccc(-c2c[c]on2)cc1 + hydrogen atom ([H]); 118.8
C-H: Clc1ccc(-c2[c]con2)cc1 + hydrogen atom ([H]); 120.9
C-C: Clc1cc[c]cc1 + [c]1ccon1; 124.0

CC(C)C1NC(=O)C1c1ccc(N)cc1

C-H: CC(C)C1NC(=O)[C]1c1ccc(N)cc1 + hydrogen atom ([H]); 86.0
C-C: methyl radical ([CH3]) + C[CH]C1NC(=O)C1c1ccc(N)cc1; 88.5
C-C: isopropyl radical (C[CH]C) + Nc1ccc(C2[CH]NC2=O)cc1; 89.4
N-H: CC(C)C1NC(=O)C1c1ccc([NH])cc1 + hydrogen atom ([H]); 90.7
C-H: C[C](C)C1NC(=O)C1c1ccc(N)cc1 + hydrogen atom ([H]); 96.2
C-H: CC(C)[C]1NC(=O)C1c1ccc(N)cc1 + hydrogen atom ([H]); 97.1
C-H: [CH2]C(C)C1NC(=O)C1c1ccc(N)cc1 + hydrogen atom ([H]); 101.8
C-N: CC(C)C1NC(=O)C1c1cc[c]cc1 + amino radical ([NH2]); 104.4
C-C: CC(C)C1[CH]C(=O)N1 + Nc1cc[c]cc1; 105.1
N-H: CC(C)C1[N]C(=O)C1c1ccc(N)cc1 + hydrogen atom ([H]); 107.9
C-H: CC(C)C1NC(=O)C1c1[c]cc(N)cc1 + hydrogen atom ([H]); 112.1
C-H: CC(C)C1NC(=O)C1c1c[c]c(N)cc1 + hydrogen atom ([H]); 113.2

CC(c1ccnc(N(C)C)c1)C1CCCC(B(O)O)CC1

C-C: C[CH]c1ccnc(N(C)C)c1 + OB(O)C1CC[CH]CCC1; 73.6
C-N: C[N]c1cc(C(C)C2CCCC(B(O)O)CC2)ccn1 + methyl radical ([CH3]); 74.7
C-C: methyl radical ([CH3]) + CN(C)c1cc([CH]C2CCCC(B(O)O)CC2)ccn1; 78.2
C-H: CC(c1ccnc(N(C)C)c1)C1CCC[C](B(O)O)CC1 + hydrogen atom ([H]); 89.8
C-H: C[C](c1ccnc(N(C)C)c1)C1CCCC(B(O)O)CC1 + hydrogen atom ([H]); 90.1
C-H: [CH2]N(C)c1cc(C(C)C2CCCC(B(O)O)CC2)ccn1 + hydrogen atom ([H]); 91.2
C-H: CC(c1ccnc(N(C)C)c1)C1C[CH]CC(B(O)O)CC1 + hydrogen atom ([H]); 94.7
C-H: CC([C]1CCCC(B(O)O)CC1)c1ccnc(N(C)C)c1 + hydrogen atom ([H]); 94.7
C-H: CC(c1ccnc(N(C)C)c1)C1C[CH]C(B(O)O)CCC1 + hydrogen atom ([H]); 95.0
C-H: CC(c1ccnc(N(C)C)c1)C1CC[CH]C(B(O)O)CC1 + hydrogen atom ([H]); 95.1
C-H: CC(c1ccnc(N(C)C)c1)C1[CH]CC(B(O)O)CCC1 + hydrogen atom ([H]); 95.5
C-N: CC(c1c[c]ncc1)C1CCCC(B(O)O)CC1 + C[N]C; 96.6
C-H: CC(c1ccnc(N(C)C)c1)C1[CH]CCC(B(O)O)CC1 + hydrogen atom ([H]); 97.0
C-B: CC(c1ccnc(N(C)C)c1)C1CC[CH]CCC1 + O[B]O; 97.0
C-C: C[CH]C1CCCC(B(O)O)CC1 + CN(C)c1c[c]ccn1; 101.4
C-H: [CH2]C(c1ccnc(N(C)C)c1)C1CCCC(B(O)O)CC1 + hydrogen atom ([H]); 101.7
C-H: CC(c1c[c]nc(N(C)C)c1)C1CCCC(B(O)O)CC1 + hydrogen atom ([H]); 107.3
C-H: CC(c1[c]c(N(C)C)ncc1)C1CCCC(B(O)O)CC1 + hydrogen atom ([H]); 111.2
O-H: CC(c1ccnc(N(C)C)c1)C1CCCC(B([O])O)CC1 + hydrogen atom ([H]); 113.1
C-H: CC(c1[c]cnc(N(C)C)c1)C1CCCC(B(O)O)CC1 + hydrogen atom ([H]); 114.6
B-O: CC(c1ccnc(N(C)C)c1)C1CCCC([B]O)CC1 + hydroxyl radical ([OH]); 149.2

COCC(=O)c1cccc(S)c1

C-O: methoxy radical (C[O]) + [CH2]C(=O)c1cccc(S)c1; 77.4
C-C: [CH2]OC + O=[C]c1cccc(S)c1; 78.6
S-H: COCC(=O)c1cccc([S])c1 + hydrogen atom ([H]); 81.0
C-O: methyl radical ([CH3]) + [O]CC(=O)c1cccc(S)c1; 83.8
C-H: CO[CH]C(=O)c1cccc(S)c1 + hydrogen atom ([H]); 85.0
C-S: COCC(=O)c1c[c]ccc1 + sulfanyl radical ([SH]); 87.7
C-H: [CH2]OCC(=O)c1cccc(S)c1 + hydrogen atom ([H]); 96.8
C-C: COC[C]=O + Sc1c[c]ccc1; 96.9
C-H: COCC(=O)c1[c]c(S)ccc1 + hydrogen atom ([H]); 112.4
C-H: COCC(=O)c1[c]ccc(S)c1 + hydrogen atom ([H]); 112.5
C-H: COCC(=O)c1c[c]cc(S)c1 + hydrogen atom ([H]); 112.9
C-H: COCC(=O)c1cc[c]c(S)c1 + hydrogen atom ([H]); 113.4

NC(=O)CC(=O)OC(=O)Cc1ccc(F)cc1

C-C: NC(=O)CC(=O)O[C]=O + [CH2]c1ccc(F)cc1; 78.8
C-C: N[C]=O + [CH2]C(=O)OC(=O)Cc1ccc(F)cc1; 83.2
C-H: NC(=O)CC(=O)OC(=O)[CH]c1ccc(F)cc1 + hydrogen atom ([H]); 85.3
C-C: [CH2]C(N)=O + O=[C]OC(=O)Cc1ccc(F)cc1; 87.6
C-O: NC(=O)C[C]=O + [O]C(=O)Cc1ccc(F)cc1; 91.1
C-O: NC(=O)CC([O])=O + O=[C]Cc1ccc(F)cc1; 92.1
C-H: NC(=O)[CH]C(=O)OC(=O)Cc1ccc(F)cc1 + hydrogen atom ([H]); 93.2
C-C: [CH2]C(=O)OC(=O)CC(N)=O + Fc1cc[c]cc1; 100.1
C-N: amino radical ([NH2]) + O=[C]CC(=O)OC(=O)Cc1ccc(F)cc1; 101.1
C-H: NC(=O)CC(=O)OC(=O)Cc1[c]cc(F)cc1 + hydrogen atom ([H]); 113.2
N-H: [NH]C(=O)CC(=O)OC(=O)Cc1ccc(F)cc1 + hydrogen atom ([H]); 114.0
C-H: NC(=O)CC(=O)OC(=O)Cc1c[c]c(F)cc1 + hydrogen atom ([H]); 115.7
C-F: NC(=O)CC(=O)OC(=O)Cc1cc[c]cc1 + fluorine atom ([F]); 126.4